## Computed enthalpies of isomers (isolated molecules, 298.15 K)

### C9H18N2O (±0.9 kJ/mol)

| isomer | relative enthalpy (kJ/mol) |
| --- | --- |
| COCN1CC[C@@H]2C[C@@H](N)[C@@H]2C1 | 0 |
| COCN1CC[C@@H]2C[C@H](N)[C@@H]2C1 | 6 |
| COCN1CC[C@@H]2C[C@H](N)[C@H]2C1 | 29 |
| COCN1CC[C@@H]2C[C@@H](N)[C@H]2C1 | 40 |

### C12H14N2OS2 (±3 kJ/mol)

| isomer | relative enthalpy (kJ/mol) |
| --- | --- |
| C=Cc1cccc(NC(=O)N[C@@H]2CCSS2)c1 | 0 |
| COc1cccc(Sc2cscn2)c1N(C)C | 157 |

### C12H13NO2 (±1 kJ/mol)

| isomer | relative enthalpy (kJ/mol) |
| --- | --- |
| O=C(/C=C(\O)C1CC1)Cc1ccncc1 | 0 |
| O=C(/C=C(/O)C1CC1)Cc1ccncc1 | 46 |

### C8H17NO2 (±0.9 kJ/mol)

| isomer | relative enthalpy (kJ/mol) |
| --- | --- |
| OCC[C@@H]1CCC[C@H](NO)C1 | 0 |
| OCC[C@@H]1CCC[C@@H](NO)C1 | 5 |

### C12H10ClF2N3O2 (±1.3 kJ/mol)

| isomer | relative enthalpy (kJ/mol) |
| --- | --- |
| Cc1onc(F)c1O[C@@H]1C[C@@H](C#N)[C@@H](C#N)[C@@H](Cl)[C@@H]1F | 0 |
| Cc1onc(F)c1O[C@@H]1C[C@@H](C#N)[C@H](C#N)[C@H](Cl)[C@H]1F | 1 |
| Cc1onc(F)c1O[C@@H]1C[C@@H](C#N)[C@H](C#N)[C@H](Cl)[C@@H]1F | 4 |
| Cc1onc(F)c1O[C@@H]1C[C@@H](C#N)[C@@H](C#N)[C@@H](Cl)[C@H]1F | 8 |

### C8H15NOS (±2 kJ/mol)

| isomer | relative enthalpy (kJ/mol) |
| --- | --- |
| OCC[C@@H]1C[C@@H]2SCC[C@@H]2N1 | 0 |
| C1CNCC[C@@H]2OCS[C@H]2C1 | 63 |
| C1CC[C@@H]2CSN[C@@H]2COC1 | 91 |